## Conformers, calculated (gas phase, atoms numbered as in the SMILES, hydrogens last, ±0.004 eV)

### C[C@H](C/C=N\O)c1ccccc1N

conformer,shape,energy above the lowest (eV)
1,C1-C2-C3-C4 67°; C2-C3-C4-N5 81°; C4-N5-O6-H21 180°; C1-C2-C7-C8 26°; C11-C12-N13-H26 154°; hydrogen bond N13-H···O6 2.18 Å,0.000
2,C1-C2-C3-C4 65°; C2-C3-C4-N5 -103°; C4-N5-O6-H21 -178°; C1-C2-C7-C8 21°; C11-C12-N13-H26 -22°,0.100
3,C1-C2-C3-C4 -65°; C2-C3-C4-N5 104°; C4-N5-O6-H21 179°; C1-C2-C7-C8 27°; C11-C12-N13-H26 150°,0.109
4,C1-C2-C3-C4 177°; C2-C3-C4-N5 -75°; C4-N5-O6-H21 -176°; C1-C2-C7-C8 44°; C11-C12-N13-H26 -169°,0.119

### CO/C=C\[C@H](C=O)S(C)(=O)=O

conformer,shape,energy above the lowest (eV)
1,C1-O2-C3-C4 -160°; C3-C4-C5-C6 -148°; C4-C5-C6-O7 -23°; C4-C5-S8-C9 55°,0.000
2,C1-O2-C3-C4 164°; C3-C4-C5-C6 -141°; C4-C5-C6-O7 6°; C4-C5-S8-C9 -60°,0.004
3,C1-O2-C3-C4 -177°; C3-C4-C5-C6 -133°; C4-C5-C6-O7 147°; C4-C5-S8-C9 -171°,0.020
4,C1-O2-C3-C4 -140°; C3-C4-C5-C6 43°; C4-C5-C6-O7 22°; C4-C5-S8-C9 60°,0.066